Bonds broken and formed (calculated, gas phase, 298.15 K, bond dissociation enthalpies in kJ/mol, from a machine-learned potential, ±3 kJ/mol)

c1cc2ccc(C3CC3)cc2[nH]1 + bromine, BrBr -> bromocyclopropane, BrC1CC1 + Brc1ccc2cc[nH]c2c1; broken C-C in c1cc2ccc(C3CC3)cc2[nH]1 470.4, Br-Br in bromine, BrBr 192.5; formed C-Br in bromocyclopropane, BrC1CC1 324.3, C-Br in Brc1ccc2cc[nH]c2c1 345.3; ΔH 662.9 - 669.6 = -6.7 kJ/mol

Brc1ccc2nc(Cc3ccccc3)[nH]c2c1 + chloromethane, CCl -> CCc1nc2ccc(Br)cc2[nH]1 + chlorobenzene, Clc1ccccc1; broken C-C in Brc1ccc2nc(Cc3ccccc3)[nH]c2c1 385.6, C-Cl in chloromethane, CCl 349.7; formed C-C in CCc1nc2ccc(Br)cc2[nH]1 326.7, C-Cl in chlorobenzene, Clc1ccccc1 405.4; ΔH 735.3 - 732.1 = 3.2 kJ/mol